Distorted molecules, calculated positions (Å) and forces (eV/Å, ±0.009). Atoms in the order of the SMILES, hydrogens last

CC#CCC=C=CC(F)(F)F

Energy above the relaxed shape: 0.648 eV

atom x y z Fx Fy Fz
C1 4.013 -1.562 -0.727 -1.556 2.481 -3.545
C2 2.565 -1.423 -0.525 -0.291 0.093 1.024
C3 1.406 -1.325 -0.177 2.199 -0.410 -0.861
C4 0.029 -1.190 0.122 -1.782 -0.357 0.419
C5 -0.270 0.118 0.746 0.122 1.397 1.799
C6 -1.153 1.008 0.359 -1.522 0.921 -0.943
C7 -2.086 1.876 -0.121 2.783 -2.423 1.680
C8 -3.481 1.841 0.355 -0.795 -0.149 1.300
F9 -3.857 3.015 0.921 0.419 -0.755 0.290
F10 -4.290 1.725 -0.687 -0.523 -0.805 -0.084
F11 -3.735 0.809 1.298 0.424 2.073 -2.060
H12 4.523 -1.944 0.057 1.337 -1.506 2.397
H13 4.467 -0.564 -0.960 -0.470 -0.671 0.307
H14 4.138 -2.119 -1.657 0.367 -0.324 0.289
H15 -0.585 -1.229 -0.753 -0.226 -0.389 -0.786
H16 -0.337 -1.991 0.790 0.291 0.241 -0.197
H17 0.296 0.318 1.686 -0.431 0.102 -0.810
H18 -1.758 2.594 -0.843 -0.345 0.478 -0.217

NC/C=C/C(=O)OCC(N)=O

Energy above the relaxed shape: 1.329 eV

atom x y z Fx Fy Fz
N1 0.708 0.598 3.482 0.434 -0.035 2.460
C2 1.428 1.469 2.551 2.422 -0.738 1.940
C3 1.304 0.981 1.174 0.273 1.095 1.159
C4 0.501 0.047 0.758 -1.510 -2.331 2.301
C5 0.447 -0.345 -0.592 1.626 2.516 -5.370
O6 1.090 0.242 -1.529 -1.723 -2.192 2.797
O7 -0.504 -1.243 -0.832 -0.548 -1.340 -1.187
C8 -0.684 -1.670 -2.254 3.535 -1.569 1.084
C9 -1.638 -0.847 -3.001 -1.023 1.176 5.497
N10 -2.412 -0.026 -2.243 -0.853 1.231 -0.284
O11 -1.817 -1.027 -4.118 -0.524 -0.891 -6.727
H12 1.169 -0.345 3.563 -0.555 1.456 -0.160
H13 0.744 1.029 4.475 -0.039 -1.070 -2.288
H14 1.043 2.488 2.692 0.259 -0.222 -0.295
H15 2.619 1.476 2.816 -2.519 0.339 -0.708
H16 1.927 1.437 0.489 1.069 0.957 -1.491
H17 -0.109 -0.556 1.463 0.333 0.755 -0.520
H18 0.359 -1.574 -2.761 -1.884 -0.171 0.814
H19 -0.974 -2.782 -2.257 0.246 1.877 0.239
H20 -2.251 0.055 -1.264 0.090 0.137 0.315
H21 -3.069 0.636 -2.690 0.892 -0.981 0.425

CCc1cc(C(N)=O)on1

Energy above the relaxed shape: 0.477 eV

atom x y z Fx Fy Fz
C1 -1.319 -1.658 -2.158 1.382 1.297 0.690
C2 -0.175 -2.005 -1.139 1.682 1.048 -4.091
C3 0.298 -0.831 -0.400 -1.072 1.373 1.738
C4 -0.454 -0.045 0.555 -1.266 -0.932 -0.088
C5 0.415 0.890 0.956 -1.309 1.197 1.266
C6 0.184 2.012 1.945 4.292 -0.504 -1.359
N7 1.315 2.770 2.149 0.851 -0.263 -1.047
O8 -0.797 2.149 2.566 -3.403 0.279 1.460
O9 1.586 0.759 0.363 0.333 -0.113 -0.475
N10 1.486 -0.319 -0.493 1.425 -0.805 -1.107
H11 -2.175 -1.290 -1.612 -0.385 0.002 0.029
H12 -0.983 -0.847 -2.838 -0.183 -0.524 0.417
H13 -1.575 -2.505 -2.746 -0.272 -0.733 -0.359
H14 -0.503 -2.759 -0.525 -0.577 -1.734 1.632
H15 0.724 -2.365 -1.759 -1.275 0.219 1.012
H16 -1.491 -0.173 0.921 0.965 0.124 -0.402
H17 1.254 3.579 2.749 0.012 -0.239 -0.164
H18 2.156 2.625 1.556 -1.201 0.305 0.850

NCc1cccc(/C=C\c2ccncc2)c1

Energy above the relaxed shape: 2.252 eV

atom x y z Fx Fy Fz
N1 -0.021 3.025 0.677 -0.359 2.237 6.201
C2 -1.211 2.383 1.330 3.577 -0.358 1.751
C3 -0.919 0.956 1.796 -0.249 0.144 -4.950
C4 -0.521 0.609 3.021 0.279 -3.051 2.176
C5 -0.264 -0.798 3.327 -0.369 1.159 -0.757
C6 -0.379 -1.750 2.310 0.004 2.597 0.295
C7 -0.662 -1.371 0.974 0.127 1.041 1.160
C8 -0.669 -2.469 0.016 1.276 3.492 -3.000
C9 -0.245 -2.277 -1.276 -0.848 -3.094 1.230
C10 0.468 -1.208 -1.893 1.106 1.643 -0.310
C11 0.090 -0.813 -3.168 5.525 4.884 1.416
C12 0.912 0.418 -3.700 -4.426 -4.202 -1.775
N13 1.796 1.028 -3.040 0.424 2.044 -1.994
C14 2.081 0.589 -1.856 3.009 0.719 2.844
C15 1.590 -0.503 -1.247 -3.197 -0.666 -2.203
C16 -0.896 0.005 0.685 0.017 -1.921 3.185
H17 0.831 3.023 1.320 -1.767 -0.164 -1.309
H18 0.208 2.648 -0.136 1.153 -2.278 -4.250
H19 -1.948 2.409 0.619 -2.088 0.029 -1.403
H20 -1.449 2.935 2.227 -0.327 0.578 -0.082
H21 -0.548 1.283 3.852 0.127 0.492 0.187
H22 -0.029 -1.073 4.360 -0.048 0.011 -0.499
H23 -0.198 -2.755 2.493 0.250 -1.714 0.506
H24 -1.132 -3.357 0.225 -0.981 -2.069 0.802
H25 -0.409 -3.156 -1.937 0.052 0.659 0.339
H26 -0.528 -1.262 -3.819 -2.372 -1.576 -1.753
H27 0.664 0.702 -4.755 0.366 0.031 1.059
H28 2.898 1.188 -1.391 -0.701 -0.692 0.093
H29 1.848 -0.718 -0.279 0.667 -0.743 2.039
H30 -1.227 0.220 -0.289 -0.227 0.766 -1.001

CP(C)CC(=O)O/N=C/c1ccccc1

Energy above the relaxed shape: 2.229 eV

atom x y z Fx Fy Fz
C1 -4.332 -1.334 1.276 -0.975 1.283 2.604
P2 -4.183 0.467 0.911 1.361 -0.680 0.015
C3 -3.242 0.264 -0.694 1.870 -0.907 1.254
C4 -2.732 0.827 2.108 0.941 -0.645 -4.409
C5 -1.469 0.102 1.780 -0.196 -2.477 0.973
O6 -1.335 -1.056 2.164 0.733 1.621 -1.101
O7 -0.545 0.843 1.051 -1.995 -1.617 0.930
N8 0.527 0.015 0.475 -2.285 1.949 1.885
C9 1.243 0.948 0.024 3.013 -2.267 -2.855
C10 2.418 0.388 -0.655 2.463 1.634 -0.976
C11 3.300 1.283 -1.377 0.402 0.338 -0.497
C12 4.526 0.969 -2.002 -3.951 -6.774 3.233
C13 4.837 -0.473 -1.920 2.314 1.921 -0.828
C14 4.047 -1.313 -1.156 0.189 -2.160 0.043
C15 2.848 -0.914 -0.526 0.853 -0.500 -0.770
H16 -4.764 -1.431 2.335 0.596 0.010 -1.440
H17 -5.044 -1.722 0.610 -0.927 -0.738 -0.948
H18 -3.407 -1.847 1.235 0.877 -0.463 -0.111
H19 -2.390 -0.556 -0.642 -1.708 1.595 -0.004
H20 -3.945 -0.019 -1.441 -0.454 -0.136 -0.679
H21 -2.784 1.225 -0.927 -0.009 -0.096 -0.265
H22 -2.464 1.803 1.994 0.045 3.125 -0.082
H23 -3.058 0.632 3.032 -1.024 -0.890 3.490
H24 1.103 1.978 -0.177 -0.815 0.941 0.792
H25 3.016 2.305 -1.537 -0.504 0.493 0.428
H26 5.180 1.535 -2.475 2.307 3.039 -2.026
H27 5.862 -0.811 -2.429 -2.539 0.460 1.276
H28 4.342 -2.420 -1.040 -0.430 1.916 -0.282
H29 2.270 -1.671 -0.031 -0.150 0.026 0.349

COC(=O)C=C=Cc1ccc([N+](=O)[O-])cc1

Energy above the relaxed shape: 0.389 eV

atom x y z Fx Fy Fz
C1 -2.029 -0.482 -4.001 0.008 -0.013 -0.006
O2 -2.029 -0.370 -2.573 -0.003 0.010 -0.017
C3 -2.865 0.560 -2.096 0.000 -0.005 0.035
O4 -3.571 1.255 -2.783 -0.007 0.008 -0.016
C5 -2.830 0.654 -0.616 0.031 -0.019 0.012
C6 -2.042 -0.081 0.129 -0.026 0.023 -0.019
C7 -1.236 -0.810 0.861 0.000 -0.022 0.016
C8 0.132 -0.425 1.226 -0.006 0.050 -0.022
C9 0.906 -1.301 1.989 -0.004 -0.027 0.005
C10 2.206 -0.976 2.350 0.044 0.016 0.012
C11 2.718 0.243 1.937 -0.092 -0.105 0.023
N12 4.090 0.599 2.312 -0.013 -0.071 0.011
O13 4.511 1.687 1.950 -0.030 0.040 -0.029
O14 4.729 -0.217 2.961 0.000 0.016 0.002
C15 1.976 1.140 1.180 -2.625 -5.759 1.853
C16 0.682 0.799 0.826 -0.006 -0.121 0.060
H17 -1.335 -1.282 -4.228 0.005 -0.001 -0.001
H18 -1.703 0.451 -4.453 -0.001 0.009 0.004
H19 -3.026 -0.722 -4.361 -0.008 -0.002 0.003
H20 -3.502 1.382 -0.184 -0.005 0.000 -0.004
H21 -1.595 -1.769 1.217 -0.002 -0.003 -0.002
H22 0.487 -2.249 2.301 0.002 0.017 -0.004
H23 2.818 -1.643 2.936 -0.010 0.001 -0.004
H24 2.364 1.965 0.919 2.749 5.939 -1.901
H25 0.089 1.482 0.235 0.003 0.020 -0.010

CC/C(=C\c1ccc(F)cc1)C1CC1

Energy above the relaxed shape: 2.957 eV

atom x y z Fx Fy Fz
C1 -0.681 -1.944 -1.998 -0.125 2.202 0.785
C2 -0.879 -0.494 -1.483 -4.038 -2.213 3.595
C3 -0.980 -0.446 0.130 0.826 -0.749 -3.505
C4 0.022 0.001 0.866 -2.199 -0.386 3.530
C5 1.217 0.555 0.500 6.381 3.018 -2.603
C6 1.826 1.690 1.117 -6.670 -2.078 2.971
C7 2.932 2.267 0.732 2.973 6.591 3.913
C8 3.756 1.860 -0.187 1.650 -3.995 -4.732
F9 4.924 2.416 -0.573 -0.601 0.292 0.767
C10 3.353 0.687 -0.885 -1.053 1.199 1.033
C11 2.095 0.152 -0.567 -0.654 -1.319 0.351
C12 -2.179 -1.008 0.712 -0.674 -2.286 -2.870
C13 -2.650 -0.507 1.933 -6.899 -6.571 0.432
C14 -3.470 -0.223 0.674 5.188 4.986 0.624
H15 0.238 -2.306 -1.607 0.829 -0.559 0.049
H16 -0.683 -1.859 -3.049 0.232 -0.409 -1.287
H17 -1.475 -2.567 -1.687 -0.829 -0.715 0.320
H18 -0.134 0.124 -1.778 2.018 1.997 -1.151
H19 -1.921 -0.137 -1.733 1.272 -0.131 -0.399
H20 -0.100 0.067 1.994 -0.230 -0.290 -1.330
H21 1.184 2.121 1.974 1.395 -0.391 -1.279
H22 3.294 3.208 1.315 -0.824 -1.603 -0.965
H23 3.938 0.280 -1.672 0.382 -0.315 -0.447
H24 1.775 -0.757 -1.058 0.281 -0.027 -0.408
H25 -2.450 -2.059 0.427 0.923 0.781 0.561
H26 -2.221 0.154 2.467 2.927 4.752 3.252
H27 -3.245 -1.310 2.574 1.572 1.779 -1.014
H28 -4.373 -0.565 0.493 -3.839 -2.163 -0.552
H29 -3.332 0.846 0.320 -0.216 -1.396 0.356